Enthalpies of isomers, computed (gas phase, 298.15 K)

**C9H17F (±0.2 kcal/mol)**

| isomer | enthalpy above the lowest of these (kcal/mol) |
| --- | --- |
| CC(C)[C@@H]1CC[C@H](F)CC1 | 0.1 |
| CC(C)[C@@H]1CC[C@@H](F)CC1 | 0.0 |

**C12H14N4O3S (±0.3 kcal/mol)**

| isomer | enthalpy above the lowest of these (kcal/mol) |
| --- | --- |
| Nc1cc(O[C@H]2CCC[C@@H]2OC(=O)c2cnsc2)[nH]n1 | 0.6 |
| Nc1cc(O[C@H]2CCC[C@H]2OC(=O)c2cnsc2)[nH]n1 | 0.0 |

**C8H9FO2 (±0.2 kcal/mol)**

| isomer | enthalpy above the lowest of these (kcal/mol) |
| --- | --- |
| FC/C=C\OCc1ccco1 | 0.8 |
| FC/C=C/OCc1ccco1 | 0.0 |

**C6H11NOS (±0.4 kcal/mol)**

| isomer | enthalpy above the lowest of these (kcal/mol) |
| --- | --- |
| C[S@](=O)[C@H]1N[C@@H]1C1CC1 | 76.7 |
| C=C(C)[C@H]1C[N@]1[S@@](C)=O | 66.4 |
| NC(=O)[C@H]1CCC[C@@H]1S | 0.0 |